Bond lengths and angles of O=S(=O)(Nc1snnc1C#Cc1nnsn1)c1cccnn1, computed (gas phase, atoms numbered as in the SMILES, hydrogens last)

bond: length (Å)
O1=S2: 1.417
S2=O3: 1.425
S2-N4: 1.646
N4-C5: 1.387
C5:S6: 1.698
S6:N7: 1.697
N7:N8: 1.278
N8:C9: 1.371
C9-C10: 1.414
C10#C11: 1.209
C11-C12: 1.420
C12:N13: 1.377
N13:N14: 1.290
N14:S15: 1.658
S15:N16: 1.613
S2-C17: 1.779
C17:C18: 1.391
C18:C19: 1.378
C19:C20: 1.394
C20:N21: 1.333
N21:N22: 1.329
C9:C5: 1.381
N16:C12: 1.323
N22:C17: 1.325

angle: value (degrees)
O1-S2-O3: 122.8
O1-S2-N4: 106.1
O1-S2-C17: 109.0
O3-S2-N4: 107.1
O3-S2-C17: 106.5
N4-S2-C17: 103.8
S2-N4-C5: 120.7
N4-C5-S6: 127.2
N4-C5-C9: 124.7
S6-C5-C9: 108.0
C5-S6-N7: 92.0
S6-N7-N8: 112.5
N7-N8-C9: 113.8
N8-C9-C10: 122.8